Conformers, computed (gas phase, atoms numbered as in the SMILES, hydrogens last, ±0.1 kcal/mol)

C=CC/C=N\OC(=O)CCC(=O)O:

| conformer | shape | energy above the lowest (kcal/mol) |
| --- | --- | --- |
| 1 | C1-C2-C3-C4 116°; C2-C3-C4-N5 81°; C4-N5-O6-C7 -180°; N5-O6-C7-O8 -178°; O6-C7-C9-C10 177° | 0.00 |
| 2 | C1-C2-C3-C4 -116°; C2-C3-C4-N5 -82°; C4-N5-O6-C7 177°; N5-O6-C7-O8 177°; O6-C7-C9-C10 -175° | 0.00 |
| 3 | C1-C2-C3-C4 117°; C2-C3-C4-N5 84°; C4-N5-O6-C7 158°; N5-O6-C7-O8 -9°; O6-C7-C9-C10 159° | 0.58 |
| 4 | C1-C2-C3-C4 -13°; C2-C3-C4-N5 84°; C4-N5-O6-C7 -168°; N5-O6-C7-O8 4°; O6-C7-C9-C10 -165° | 0.70 |
| 5 | C1-C2-C3-C4 -9°; C2-C3-C4-N5 83°; C4-N5-O6-C7 -163°; N5-O6-C7-O8 5°; O6-C7-C9-C10 176° | 1.01 |

CO[C@H](CO)CCC(=O)O:

| conformer | shape | energy above the lowest (kcal/mol) |
| --- | --- | --- |
| 1 | C1-O2-C3-C4 -79°; O2-C3-C4-O5 178°; C3-C4-O5-H17 80°; O2-C3-C6-C7 59°; C3-C6-C7-C8 89°; hydrogen bond O5-H···O9 1.97 Å | 0.00 |
| 2 | C1-O2-C3-C4 -165°; O2-C3-C4-O5 60°; C3-C4-O5-H17 -51°; O2-C3-C6-C7 55°; C3-C6-C7-C8 -167° | 1.05 |
| 3 | C1-O2-C3-C4 -158°; O2-C3-C4-O5 -58°; C3-C4-O5-H17 51°; O2-C3-C6-C7 -162°; C3-C6-C7-C8 71° | 1.11 |
| 4 | C1-O2-C3-C4 -125°; O2-C3-C4-O5 56°; C3-C4-O5-H17 -57°; O2-C3-C6-C7 -59°; C3-C6-C7-C8 -69° | 1.12 |
| 5 | C1-O2-C3-C4 -84°; O2-C3-C4-O5 -62°; C3-C4-O5-H17 49°; O2-C3-C6-C7 167°; C3-C6-C7-C8 62° | 1.36 |

CC(=O)N[C@]1([C@H](O)c2ccccc2)CN[C@H]2C[C@H](C)S[C@@H]21:

| conformer | shape | energy above the lowest (kcal/mol) |
| --- | --- | --- |
| 1 | C1-C2-N4-C5 175°; C2-N4-C5-C6 67°; N4-C5-C6-O7 -79°; C5-C6-O7-H27 40°; C5-C6-C8-C9 -87°; hydrogen bond O7-H···O3 1.76 Å | 0.00 |
| 2 | C1-C2-N4-C5 -178°; C2-N4-C5-C6 63°; N4-C5-C6-O7 177°; C5-C6-O7-H27 175°; C5-C6-C8-C9 -95° | 0.45 |
| 3 | C1-C2-N4-C5 176°; C2-N4-C5-C6 67°; N4-C5-C6-O7 -79°; C5-C6-O7-H27 40°; C5-C6-C8-C9 -85°; hydrogen bond O7-H···O3 1.78 Å | 0.59 |
| 4 | C1-C2-N4-C5 180°; C2-N4-C5-C6 65°; N4-C5-C6-O7 -81°; C5-C6-O7-H27 42°; C5-C6-C8-C9 -86°; hydrogen bond O7-H···O3 1.78 Å | 0.61 |
| 5 | C1-C2-N4-C5 -169°; C2-N4-C5-C6 -60°; N4-C5-C6-O7 81°; C5-C6-O7-H27 -46°; C5-C6-C8-C9 87°; hydrogen bond O7-H···O3 1.76 Å | 3.39 |

CC(=O)N[C@]1([C@H](O)c2ccccc2)CN[C@H]2C[C@@H](C)S[C@H]21:

| conformer | shape | energy above the lowest (kcal/mol) |
| --- | --- | --- |
| 1 | C1-C2-N4-C5 -175°; C2-N4-C5-C6 -59°; N4-C5-C6-O7 82°; C5-C6-O7-H27 -47°; C5-C6-C8-C9 96°; hydrogen bond O7-H···O3 1.77 Å | 0.00 |
| 2 | C1-C2-N4-C5 178°; C2-N4-C5-C6 -60°; N4-C5-C6-O7 82°; C5-C6-O7-H27 -43°; C5-C6-C8-C9 99°; hydrogen bond O7-H···O3 1.80 Å | 0.54 |
| 3 | C1-C2-N4-C5 176°; C2-N4-C5-C6 -62°; N4-C5-C6-O7 80°; C5-C6-O7-H27 -37°; C5-C6-C8-C9 -81°; hydrogen bond O7-H···O3 1.80 Å | 1.08 |
| 4 | C1-C2-N4-C5 -173°; C2-N4-C5-C6 130°; N4-C5-C6-O7 54°; C5-C6-O7-H27 -179°; C5-C6-C8-C9 85°; hydrogen bond N15-H···O3 2.15 Å | 1.48 |

CC(=O)N[C@]1([C@H](O)c2ccccc2)CN[C@H]2C[C@@H](C)S[C@@H]21:

| conformer | shape | energy above the lowest (kcal/mol) |
| --- | --- | --- |
| 1 | C1-C2-N4-C5 174°; C2-N4-C5-C6 68°; N4-C5-C6-O7 -80°; C5-C6-O7-H27 41°; C5-C6-C8-C9 -87°; hydrogen bond O7-H···O3 1.76 Å | 0.00 |
| 2 | C1-C2-N4-C5 177°; C2-N4-C5-C6 66°; N4-C5-C6-O7 -81°; C5-C6-O7-H27 42°; C5-C6-C8-C9 93°; hydrogen bond O7-H···O3 1.76 Å | 0.01 |
| 3 | C1-C2-N4-C5 -179°; C2-N4-C5-C6 63°; N4-C5-C6-O7 176°; C5-C6-O7-H27 175°; C5-C6-C8-C9 -95° | 0.46 |
| 4 | C1-C2-N4-C5 -173°; C2-N4-C5-C6 60°; N4-C5-C6-O7 171°; C5-C6-O7-H27 175°; C5-C6-C8-C9 -96° | 1.50 |

C=CO[C@H](C#N)/C=C/N(C)C:

| conformer | shape | energy above the lowest (kcal/mol) |
| --- | --- | --- |
| 1 | C1-C2-O3-C4 5°; C2-O3-C4-C5 -73°; O3-C4-C7-C8 117°; C7-C8-N9-C10 153° | 0.00 |
| 2 | C1-C2-O3-C4 3°; C2-O3-C4-C5 -71°; O3-C4-C7-C8 -113°; C7-C8-N9-C10 150° | 0.26 |
| 3 | C1-C2-O3-C4 2°; C2-O3-C4-C5 -71°; O3-C4-C7-C8 -118°; C7-C8-N9-C10 -8° | 0.29 |
| 4 | C1-C2-O3-C4 -172°; C2-O3-C4-C5 64°; O3-C4-C7-C8 116°; C7-C8-N9-C10 -152° | 1.02 |
| 5 | C1-C2-O3-C4 0°; C2-O3-C4-C5 -159°; O3-C4-C7-C8 -123°; C7-C8-N9-C10 8° | 1.52 |